# Calculated conformers (gas phase, atoms numbered as in the SMILES, hydrogens last, ±0.1 kcal/mol)

## CN(C)[C@@H]1CC[C@@H](N(C)C)[C@H](N)C1

| conformer | shape | relative energy (kcal/mol) |
| --- | --- | --- |
| 1 | C1-N2-C4-C5 -162°; C6-C7-N8-C9 51°; C7-C11-N12-H33 49°; N2 on C4 equatorial; N8 on C7 equatorial; N12 on C11 equatorial | 0.00 |
| 2 | C1-N2-C4-C5 -162°; C6-C7-N8-C9 51°; C7-C11-N12-H33 -74°; N2 on C4 equatorial; N8 on C7 equatorial; N12 on C11 equatorial | 0.36 |
| 3 | C1-N2-C4-C5 55°; C6-C7-N8-C9 52°; C7-C11-N12-H33 -75°; N2 on C4 equatorial; N8 on C7 equatorial; N12 on C11 equatorial | 0.59 |
| 4 | C1-N2-C4-C5 -60°; C6-C7-N8-C9 -147°; C7-C11-N12-H33 -59°; N2 on C4 equatorial; N8 on C7 equatorial; N12 on C11 equatorial | 3.47 |
| 5 | C1-N2-C4-C5 -73°; C6-C7-N8-C9 -74°; C7-C11-N12-H33 172° | 5.56 |

## CN(C)[C@@H]1CC[C@H](N(C)C)[C@H](N)C1

| conformer | shape | relative energy (kcal/mol) |
| --- | --- | --- |
| 1 | C1-N2-C4-C5 57°; C6-C7-N8-C9 -38°; C7-C11-N12-H33 -168°; N2 on C4 equatorial; N8 on C7 axial; N12 on C11 equatorial | 0.00 |
| 2 | C1-N2-C4-C5 -60°; C6-C7-N8-C9 56°; C7-C11-N12-H33 170° | 0.52 |
| 3 | C1-N2-C4-C5 -57°; C6-C7-N8-C9 59°; C7-C11-N12-H33 154°; N2 on C4 equatorial; N8 on C7 axial; N12 on C11 equatorial | 0.75 |
| 4 | C1-N2-C4-C5 -161°; C6-C7-N8-C9 55°; C7-C11-N12-H33 -80°; N2 on C4 equatorial; N8 on C7 axial; N12 on C11 equatorial | 0.91 |
| 5 | C1-N2-C4-C5 -179°; C6-C7-N8-C9 173°; C7-C11-N12-H33 -78° | 1.60 |

## CN(C)[C@@H]1CC[C@@H](O)C[C@H]1C(C)(C)C

| conformer | shape | relative energy (kcal/mol) |
| --- | --- | --- |
| 1 | C1-N2-C4-C5 -75°; C6-C7-O8-H27 177°; C9-C10-C11-C12 -40°; N2 on C4 equatorial; O8 on C7 equatorial; C11 on C10 equatorial | 0.00 |
| 2 | C1-N2-C4-C5 52°; C6-C7-O8-H27 -56°; C9-C10-C11-C12 -39°; N2 on C4 equatorial; O8 on C7 equatorial; C11 on C10 equatorial | 0.08 |
| 3 | C1-N2-C4-C5 52°; C6-C7-O8-H27 63°; C9-C10-C11-C12 81°; N2 on C4 equatorial; O8 on C7 equatorial; C11 on C10 equatorial | 0.25 |
| 4 | C1-N2-C4-C5 -50°; C6-C7-O8-H27 -61°; C9-C10-C11-C12 73° | 3.32 |

## CN(C)[C@@H]1CC[C@H](O)C[C@@H]1C(C)(C)C

| conformer | shape | relative energy (kcal/mol) |
| --- | --- | --- |
| 1 | C1-N2-C4-C5 -77°; C6-C7-O8-H27 -177°; C9-C10-C11-C12 69°; N2 on C4 axial; O8 on C7 equatorial; C11 on C10 equatorial | 0.00 |
| 2 | C1-N2-C4-C5 -76°; C6-C7-O8-H27 55°; C9-C10-C11-C12 68°; N2 on C4 axial; O8 on C7 equatorial; C11 on C10 equatorial | 0.08 |
| 3 | C1-N2-C4-C5 51°; C6-C7-O8-H27 63°; C9-C10-C11-C12 -55° | 4.14 |